# Conformers, calculated (gas phase, atoms numbered as in the SMILES, hydrogens last, ±0.004 eV)

## C=C[C@H](O/C=C/C=O)OC(C)=O

conformer	shape	ΔE (eV)
1	C1-C2-C3-O4 -9°; C2-C3-O4-C5 144°; C3-O4-C5-C6 180°; C5-C6-C7-O8 -180°; C2-C3-O9-C10 -155°	0.000
2	C1-C2-C3-O4 -124°; C2-C3-O4-C5 158°; C3-O4-C5-C6 175°; C5-C6-C7-O8 180°; C2-C3-O9-C10 -146°	0.000

## C=C[C@H](O/C=C\C=O)OC(C)=O

conformer	shape	ΔE (eV)
1	C1-C2-C3-O4 -11°; C2-C3-O4-C5 142°; C3-O4-C5-C6 -180°; C5-C6-C7-O8 179°; C2-C3-O9-C10 -156°	0.000
2	C1-C2-C3-O4 -124°; C2-C3-O4-C5 158°; C3-O4-C5-C6 172°; C5-C6-C7-O8 180°; C2-C3-O9-C10 -146°	0.000
3	C1-C2-C3-O4 -16°; C2-C3-O4-C5 -66°; C3-O4-C5-C6 -180°; C5-C6-C7-O8 -179°; C2-C3-O9-C10 -153°	0.049
4	C1-C2-C3-O4 -5°; C2-C3-O4-C5 167°; C3-O4-C5-C6 171°; C5-C6-C7-O8 179°; C2-C3-O9-C10 -85°	0.056